Relaxed molecules, calculated positions (Å). Atoms in the order of the SMILES, hydrogens last

**CP(C)[C@@H](N)C(=O)NC[S@](C)=O**

Bonds of each atom but hydrogen, with their lengths:
C1: P2 1.834, H13 1.090, H14 1.089, H15 1.088
P2: C1 1.834, C3 1.830, C4 1.875
C3: P2 1.830, H16 1.090, H17 1.089, H18 1.091
C4: P2 1.875, N5 1.462, C6 1.512, H19 1.095
N5: C4 1.462, H20 1.013, H21 1.011
C6: C4 1.512, O7 1.221, N8 1.360
O7: C6 1.221
N8: C6 1.360, C9 1.426, H22 1.009
C9: N8 1.426, S10 1.825, H23 1.089, H24 1.089
S10: C9 1.825, C11 1.795, O12 1.484
C11: S10 1.795, H25 1.089, H26 1.086, H27 1.089
O12: S10 1.484

Angles: C1–P2–C3 100°, C1–P2–C4 102°, C3–P2–C4 100°, P2–C4–N5 108°, P2–C4–C6 112°, N5–C4–C6 111°, C4–C6–O7 122°, C4–C6–N8 115°, O7–C6–N8 123°, C6–N8–C9 121°, N8–C9–S10 109°, C9–S10–C11 95°, C9–S10–O12 105°, C11–S10–O12 107°

atom x y z
C1 -1.799 1.605 -1.351
P2 -0.426 1.462 -2.558
C3 -0.995 0.005 -3.508
C4 0.923 0.678 -1.519
N5 1.654 1.751 -0.847
C6 0.362 -0.316 -0.527
O7 -0.014 -1.429 -0.860
N8 0.259 0.151 0.746
C9 -0.148 -0.704 1.812
S10 1.336 -1.395 2.619
C11 0.437 -2.177 3.962
O12 2.044 -0.222 3.190
H13 -2.080 0.642 -0.924
H14 -2.659 2.028 -1.869
H15 -1.517 2.287 -0.551
H16 -0.238 -0.275 -4.240
H17 -1.199 -0.846 -2.860
H18 -1.899 0.285 -4.050
H19 1.522 0.097 -2.228
H20 2.582 1.448 -0.578
H21 1.758 2.543 -1.467
H22 0.703 1.036 0.942
H23 -0.747 -1.522 1.415
H24 -0.685 -0.144 2.576
H25 -0.229 -2.937 3.555
H26 1.172 -2.640 4.614
H27 -0.117 -1.414 4.506

**C=CCSC[Si](C)(C)C**

Bonds of each atom but hydrogen, with their lengths:
C1: C2 1.332, H10 1.080, H11 1.083
C2: C1 1.332, C3 1.490, H12 1.084
C3: C2 1.490, S4 1.818, H13 1.090, H14 1.089
S4: C3 1.818, C5 1.800
C5: S4 1.800, Si6 1.884, H15 1.093, H16 1.094
Si6: C5 1.884, C7 1.865, C8 1.867, C9 1.865
C7: Si6 1.865, H17 1.089, H18 1.091, H19 1.091
C8: Si6 1.867, H20 1.093, H21 1.091, H22 1.091
C9: Si6 1.865, H23 1.091, H24 1.092, H25 1.090

Angles: C1–C2–C3 124°, C2–C3–S4 112°, C3–S4–C5 100°, S4–C5–Si6 111°, C5–Si6–C7 109°, C5–Si6–C8 107°, C5–Si6–C9 110°, C7–Si6–C8 110°, C7–Si6–C9 110°, C8–Si6–C9 110°

atom x y z
C1 -2.780 0.481 2.466
C2 -1.750 1.326 2.454
C3 -1.457 2.258 1.329
S4 0.065 1.793 0.450
C5 -0.457 0.248 -0.311
Si6 1.016 -0.696 -1.011
C7 2.072 -1.294 0.405
C8 0.342 -2.143 -1.980
C9 2.001 0.425 -2.130
H10 -2.945 -0.196 3.291
H11 -3.490 0.454 1.648
H12 -1.043 1.332 3.276
H13 -1.272 3.270 1.690
H14 -2.281 2.290 0.617
H15 -1.186 0.454 -1.099
H16 -0.941 -0.376 0.446
H17 2.419 -0.457 1.010
H18 2.947 -1.834 0.041
H19 1.510 -1.967 1.055
H20 -0.272 -2.790 -1.349
H21 -0.276 -1.805 -2.813
H22 1.150 -2.750 -2.390
H23 1.379 0.826 -2.931
H24 2.831 -0.116 -2.589
H25 2.415 1.268 -1.577